Heats of reaction, calculated (gas phase, 298.15 K, from a machine-learned potential, ±0.6 kcal/mol)

reaction: heat of reaction (kcal/mol)
COC(=O)CSCN + C (methane) = COC(C)=O (methyl acetate) + CSCN: 2.6
COC(=O)CSCN + ClCl (chlorine) = COC(=O)CSC(N)Cl + Cl (hydrogen chloride): -30.8
COC(=O)CSCN + O (water) = CO (methanol) + NCSCC(=O)O: 5.5
COC(=O)CSCN + OO (hydrogen peroxide) = COC(=O)CS(=O)CN + O (water): -50.4
COC(=O)CSCO + C (methane) = COC(C)=O (methyl acetate) + CSCO: 3.0
COC(=O)CSCO + O (water) = CO (methanol) + O=C(O)CSCO: 6.6
COC(=O)CSCO = COC(=O)CSC=O + [H][H] (hydrogen): 14.3
COC(=O)CSCO + C (methane) = CCSCO + COC=O (methyl formate): 9.6
COC(=O)CSCSC + OO (hydrogen peroxide) = COC(=O)CSCS(C)=O + O (water): -51.6
COC(=O)CSCSC + O (water) = CO (methanol) + CSCSCC(=O)O: 5.6
COC(=O)CSCSC + ClCl (chlorine) = COC(=O)C(Cl)SCSC + Cl (hydrogen chloride): -24.0
COC(=O)CSCSC + C (methane) = CCSCSC + COC=O (methyl formate): 8.4